# Calculated tautomers (gas phase, 298.15 K, from a machine-learned potential, ±1.7 kJ/mol)

{"tautomer_a": "Cc1ccc(COC=CCC(=O)O)cc1", "tautomer_b": "Cc1ccc(COC=CC=C(O)O)cc1", "delta_h_a_to_b_kj_per_mol": 73.8, "delta_g_a_to_b_kj_per_mol": 76.0}
{"tautomer_a": "N#CCC=COCC(N)=O", "tautomer_b": "N#CCC=COCC(=N)O", "delta_h_a_to_b_kj_per_mol": 57.2, "delta_g_a_to_b_kj_per_mol": 57.5}
{"tautomer_a": "N#CCC=COCC(N)=O", "tautomer_b": "N#CCC=COC=C(N)O", "delta_h_a_to_b_kj_per_mol": 109.8, "delta_g_a_to_b_kj_per_mol": 108.2}
{"tautomer_a": "N#CCCOC=C[N+](=O)[O-]", "tautomer_b": "N#CCCOC=C=[N+]([O-])O", "delta_h_a_to_b_kj_per_mol": 173.3, "delta_g_a_to_b_kj_per_mol": 167.2}
{"tautomer_a": "NC(=O)COC=CO", "tautomer_b": "NC(=O)COCC=O", "delta_h_a_to_b_kj_per_mol": -21.9, "delta_g_a_to_b_kj_per_mol": -20.4}
{"tautomer_a": "NC(=O)COC=CO", "tautomer_b": "NC(O)=COCC=O", "delta_h_a_to_b_kj_per_mol": 69.8, "delta_g_a_to_b_kj_per_mol": 72.1}
{"tautomer_a": "NC(=O)COC=CO", "tautomer_b": "N=C(O)COC=CO", "delta_h_a_to_b_kj_per_mol": 50.0, "delta_g_a_to_b_kj_per_mol": 52.0}
{"tautomer_a": "NC(=O)COC=CO", "tautomer_b": "NC(O)=COC=CO", "delta_h_a_to_b_kj_per_mol": 99.2, "delta_g_a_to_b_kj_per_mol": 99.1}
{"tautomer_a": "NC=COCCCl", "tautomer_b": "N=CCOCCCl", "delta_h_a_to_b_kj_per_mol": 6.2, "delta_g_a_to_b_kj_per_mol": 5.1}
{"tautomer_a": "Nc1ccc(COC=C[N+](=O)[O-])cc1", "tautomer_b": "Nc1ccc(COC=C=[N+]([O-])O)cc1", "delta_h_a_to_b_kj_per_mol": 167.7, "delta_g_a_to_b_kj_per_mol": 164.2}